A relaxed molecule, calculated positions (Å). Atoms in the order of the SMILES, hydrogens last

CC(=O)N(C)CO:

{"atoms": ["C", "C", "O", "N", "C", "C", "O", "H", "H", "H", "H", "H", "H", "H", "H", "H"],
 "positions": [[1.889, 0.492, 0.748], [0.793, 0.594, -0.282], [1.001, 1.076, -1.388], [-0.449, 0.136, 0.053], [-0.688, -0.786, 1.147], [-1.424, 0.173, -1.019], [-1.134, -0.728, -2.056], [2.166, -0.55, 0.907], [1.585, 0.91, 1.706], [2.748, 1.033, 0.369], [0.006, -0.601, 1.959], [-0.59, -1.825, 0.825], [-1.697, -0.634, 1.524], [-2.387, -0.116, -0.607], [-1.471, 1.194, -1.395], [-0.352, -0.371, -2.49]]}